## Conformers, calculated (isolated molecules, atoms numbered as in the SMILES, hydrogens last, ±0.4 kJ/mol)

### CS[C@H]1CC[C@H]1C=O

conformer	shape	ΔE (kJ/mol)
1	C1-S2-C3-C4 -173°; C5-C6-C7-O8 -146°	0.00
2	C1-S2-C3-C4 69°; C5-C6-C7-O8 -10°	2.26
3	C1-S2-C3-C4 -42°; C5-C6-C7-O8 -5°	2.87
4	C1-S2-C3-C4 174°; C5-C6-C7-O8 -170°	4.12
5	C1-S2-C3-C4 75°; C5-C6-C7-O8 -127°	6.40

### CS[C@H]1CC[C@@H]1C=O

conformer	shape	ΔE (kJ/mol)
1	C1-S2-C3-C4 176°; C5-C6-C7-O8 -110°	0.00
2	C1-S2-C3-C4 74°; C5-C6-C7-O8 6°	2.74
3	C1-S2-C3-C4 -50°; C5-C6-C7-O8 3°	3.09
4	C1-S2-C3-C4 -54°; C5-C6-C7-O8 3°	3.10

### CN(c1cnc2ccc(B(O)O)cc2n1)C1C[C@H]2CCCC[C@@H]2C1

conformer	shape	ΔE (kJ/mol)
1	C1-N2-C3-C4 -9°; C8-C9-B10-O11 -1°; C9-B10-O11-H31 -180°; C9-B10-O12-H32 0°; C1-N2-C16-C17 -65°; C17 on C18 equatorial; C24 on C23 equatorial	0.00
2	C1-N2-C3-C4 3°; C8-C9-B10-O11 0°; C9-B10-O11-H31 -180°; C9-B10-O12-H32 0°; C1-N2-C16-C17 112°; C17 on C18 equatorial; C24 on C23 equatorial	3.69
3	C1-N2-C3-C4 -17°; C8-C9-B10-O11 2°; C9-B10-O11-H31 -180°; C9-B10-O12-H32 -179°; C1-N2-C16-C17 -66°; C17 on C18 equatorial; C24 on C23 equatorial	10.11
4	C1-N2-C3-C4 172°; C8-C9-B10-O11 -153°; C9-B10-O11-H31 5°; C9-B10-O12-H32 4°; C1-N2-C16-C17 44°; C17 on C18 equatorial; C24 on C23 equatorial	12.01
5	C1-N2-C3-C4 -177°; C8-C9-B10-O11 3°; C9-B10-O11-H31 180°; C9-B10-O12-H32 -180°; C1-N2-C16-C17 -131°; C17 on C18 equatorial; C24 on C23 equatorial	18.24

### CN(c1cnc2ccc(B(O)O)cc2n1)[C@H]1C[C@@H]2CCCC[C@@H]2C1

conformer	shape	ΔE (kJ/mol)
1	C1-N2-C3-C4 8°; C8-C9-B10-O11 -178°; C9-B10-O11-H31 0°; C9-B10-O12-H32 -180°; C1-N2-C16-C17 -52°; C17 on C18 axial; C24 on C23 equatorial	0.00
2	C1-N2-C3-C4 -173°; C8-C9-B10-O11 1°; C9-B10-O11-H31 0°; C9-B10-O12-H32 -180°; C1-N2-C16-C17 -45°; C17 on C18 axial; C24 on C23 equatorial	3.77
3	C1-N2-C3-C4 -6°; C8-C9-B10-O11 28°; C9-B10-O11-H31 5°; C9-B10-O12-H32 5°; C1-N2-C16-C17 -65°; C17 on C18 equatorial; C24 on C23 axial	9.89
4	C1-N2-C3-C4 180°; C8-C9-B10-O11 178°; C9-B10-O11-H31 180°; C9-B10-O12-H32 180°; C1-N2-C16-C17 -59°; C17 on C18 equatorial; C24 on C23 axial	12.61
5	C1-N2-C3-C4 171°; C8-C9-B10-O11 -2°; C9-B10-O11-H31 180°; C9-B10-O12-H32 179°; C1-N2-C16-C17 -77°; C17 on C18 equatorial; C24 on C23 axial	12.81